Conformers, calculated (isolated molecules, atoms numbered as in the SMILES, hydrogens last, ±0.004 eV)

C[S@@](=O)[C@@H]1C=C1Cc1ccccc1

conformer: shape, relative energy (eV)
1: C1-S2-C4-C5 -68°; C5-C6-C7-C8 -15°; C6-C7-C8-C9 118°, 0.000
2: C1-S2-C4-C5 -70°; C5-C6-C7-C8 -10°; C6-C7-C8-C9 -63°, 0.001
3: C1-S2-C4-C5 -69°; C5-C6-C7-C8 -4°; C6-C7-C8-C9 111°, 0.005
4: C1-S2-C4-C5 -48°; C5-C6-C7-C8 149°; C6-C7-C8-C9 79°, 0.011
5: C1-S2-C4-C5 155°; C5-C6-C7-C8 -134°; C6-C7-C8-C9 60°, 0.026

C[S@@](=O)[C@@H]1C=C1[Si](C)(C)C

1: C1-S2-C4-C5 -43°; C5-C6-Si7-C8 65°, 0.000
2: C1-S2-C4-C5 157°; C5-C6-Si7-C8 124°, 0.087
3: C1-S2-C4-C5 154°; C5-C6-Si7-C8 9°, 0.088

C[S@@](=O)[C@H]1C=C1[Si](C)(C)C

1: C1-S2-C4-C5 113°; C5-C6-Si7-C8 -17°, 0.000
2: C1-S2-C4-C5 112°; C5-C6-Si7-C8 -9°, 0.000
3: C1-S2-C4-C5 108°; C5-C6-Si7-C8 113°, 0.001

C[S@@](=O)[C@@H]1C=C1c1ccc(Cl)cc1

1: C1-S2-C4-C5 -87°; C5-C6-C7-C8 0°, 0.000
2: C1-S2-C4-C5 153°; C5-C6-C7-C8 -11°, 0.047